## Electron affinities of radicals, computed (isolated molecules, 298.15 K, ±2 kJ/mol)

radical: anion, electron affinity (kJ/mol)
- [CH2]C(=O)Oc1cnc([N+](=O)[O-])nc1: [CH2-]C(=O)Oc1cnc([N+](=O)[O-])nc1, 291
- [CH2]C(=O)Nc1nc2ccc(Br)cc2[nH]1: [CH2-]C(=O)Nc1nc2ccc(Br)cc2[nH]1, 259
- CC(=O)NC1=Nc2ccc(Br)cc2[N]1: CC(=O)Nc1nc2ccc(Br)cc2[n-]1, 334
- [NH]c1cccc(OCC2CC2)c1: [NH-]c1cccc(OCC2CC2)c1, 160
- COc1ccccc1C[N]P(C)C: COc1ccccc1C[N-]P(C)C, 154
- [CH2]C(=O)C1CCCC([N+](=O)[O-])O1: [CH2-]C(=O)C1CCCC([N+](=O)[O-])O1, 227
- [NH]C(=O)c1c[nH]c2cc(O)ccc12: [NH-]C(=O)c1c[nH]c2cc(O)ccc12, 276
- NC(=O)C1=C[N]c2cc(O)ccc21: NC(=O)c1c[n-]c2cc(O)ccc12, 277
- NC(=O)c1c[nH]c2cc([O])ccc12: NC(=O)c1c[nH]c2cc([O-])ccc12, 227